Computed geometry (isolated molecules, Å, at the energy minimum)

N#C[C@H]1C(=O)OC[C@H]1CCO, C7H9NO3:

Rotational constants (GHz): 1.756, 0.857, 0.716

20
N#C[C@H]1C(=O)OC[C@H]1CCO
H 1.171 -0.465 -1.205
H 1.838 0.835 1.921
O -1.684 -1.213 2.924
C -0.740 -1.752 -0.035
N -0.543 -2.706 -0.659
H 0.433 1.157 -2.932
C -0.090 1.100 -1.975
H -1.910 -0.108 0.460
C -0.834 -0.777 2.214
C -0.930 -0.506 0.704
H -1.084 -0.514 -2.438
C 0.224 0.485 0.472
O 0.394 -0.420 2.648
C 0.842 0.536 -0.914
O -1.294 0.360 -2.101
C 1.203 0.036 1.552
H -0.396 2.110 -1.704
H 1.822 -0.794 1.206
H -0.158 1.473 0.740
H 1.737 1.163 -0.876

CN(C)[C@](O)(SC(F)(F)F)c1nnco1, C6H8F3N3O2S:

Rotational constants (GHz): 0.738, 0.503, 0.370

23
CN(C)[C@](O)(SC(F)(F)F)c1nnco1
N 2.788 -0.040 1.887
H 1.917 -0.765 3.684
H -0.341 2.614 0.044
F 0.318 -2.077 -2.874
H -1.817 1.612 -1.674
C 1.851 -0.474 2.652
H -2.463 -0.016 -1.410
H -3.109 1.342 -0.483
H 1.444 0.421 -1.319
S -0.776 -1.795 -0.491
N 2.174 0.195 0.651
H -1.786 2.471 1.063
N -1.246 0.687 0.156
C 0.446 -2.493 -1.619
O 0.644 -0.560 2.042
C -2.209 0.919 -0.924
O 0.484 0.422 -1.437
H -0.255 1.823 1.635
C 0.938 -0.125 0.802
F 0.269 -3.816 -1.616
C -0.104 -0.069 -0.275
C -0.872 1.970 0.752
F 1.704 -2.244 -1.246

NC[C@H](Cc1ccccc1)C(=O)O, C10H13NO2:

Rotational constants (GHz): 1.343, 0.531, 0.457

26
NC[C@H](Cc1ccccc1)C(=O)O
C -1.548 1.187 -0.404
H 1.286 1.248 1.456
C 1.619 0.249 -0.407
H 1.424 -1.266 1.101
H -4.378 -0.071 0.984
C 1.373 -1.201 0.011
C -3.336 0.195 0.880
O 0.944 1.538 -2.326
H -2.774 -0.585 2.800
H -0.401 0.033 2.562
C -2.888 0.839 -0.268
H -1.204 1.690 -1.297
H 2.069 -1.245 -2.180
O 1.733 -0.492 -2.721
H 3.250 -1.997 -0.260
C 0.829 1.235 0.465
H 2.053 -3.065 -0.540
C 1.381 0.500 -1.900
H -3.584 1.078 -1.060
H 0.939 2.228 0.033
H 2.685 0.458 -0.258
C -1.095 0.252 1.760
H 0.366 -1.502 -0.280
C -0.633 0.891 0.609
N 2.325 -2.099 -0.657
C -2.435 -0.096 1.898

NCC/C=C/C(=O)CC=O, C7H11NO2:

Rotational constants (GHz): 1.786, 0.796, 0.643

21
NCC/C=C/C(=O)CC=O
C -0.315 -0.529 -0.643
C 2.628 -0.188 -0.344
H -0.222 1.098 -1.987
O 1.864 -0.266 1.931
H -3.462 -0.717 0.681
O 2.277 1.598 -1.875
H -1.244 1.098 1.251
N -2.225 0.890 1.113
H 0.248 -1.176 0.022
C -1.792 -0.737 -0.660
H 2.342 -1.235 -0.382
C 0.322 0.423 -1.337
C 2.482 0.314 1.072
H 2.961 1.286 1.279
C 1.770 0.679 -1.263
H -2.005 -1.765 -0.963
H 3.659 -0.057 -0.668
C -2.395 -0.506 0.724
H -2.261 -0.062 -1.375
H -2.684 1.067 1.996
H -1.948 -1.216 1.430

NC[C@H]1CC[C@H](N)C1, C6H14N2:

Rotational constants (GHz): 3.793, 1.318, 1.138

22
NC[C@H]1CC[C@H](N)C1
H 2.034 -0.797 1.570
C 1.312 -0.094 1.139
H -1.996 -0.088 1.008
C 0.876 -0.521 -0.256
H -0.244 -1.133 2.185
H -1.243 1.494 1.095
C -0.006 -0.105 1.908
C -1.378 -0.473 -1.448
H -0.198 1.218 -0.918
N -0.744 -0.661 -2.752
H 1.628 -0.322 -1.019
H 0.684 -1.597 -0.263
H 0.045 0.479 2.828
H -2.322 0.084 -1.499
H -1.372 -1.133 -3.388
H -0.539 0.240 -3.165
H 2.656 1.318 0.513
C -0.436 0.239 -0.496
H -1.611 -1.461 -1.043
C -1.046 0.440 0.912
H 2.080 1.595 2.007
N 1.819 1.279 1.082

NC[C@H]1CC[C@@H](N)C1, C6H14N2:

Rotational constants (GHz): 3.866, 1.245, 1.006

22
NC[C@H]1CC[C@@H](N)C1
H 0.894 -0.427 1.607
H 1.817 1.838 1.485
C -0.288 -1.601 0.181
C -1.168 0.347 -0.974
H 1.438 -0.381 -0.080
H 1.064 1.958 -0.825
H -1.782 -1.725 -1.419
N 1.094 2.507 1.254
H 0.903 -3.078 0.938
H -0.081 -3.590 -0.243
H -0.141 -1.328 -1.921
H -1.026 0.945 1.112
C 0.557 -0.397 0.570
C -0.354 0.795 0.264
H -2.229 0.549 -0.829
C 0.397 2.092 0.038
N 0.506 -2.817 0.044
H -0.859 0.903 -1.860
H -1.096 -1.703 0.919
H 1.559 3.393 1.110
H -0.313 2.879 -0.224
C -0.892 -1.158 -1.148